Proton affinities, calculated (gas phase, 298.15 K, ±2 kJ/mol)

CS(=O)CSC(=O)CCN:

ion formed: atom; proton affinity (kJ/mol)
CS(=O)CSC(=O)CC[NH3+]: N; 988.1

CS(=O)CSC(=O)CCc1ccccc1:

CS(=[OH+])CSC(=O)CCc1ccccc1: O; 928.5

CS(=O)CSC(=O)CN:

CS(=O)CSC(=O)C[NH3+]: N; 945.3
CS(=O)CSC(=[OH+])CN: O; 890.9

CS(=O)CSC(=O)COC(F)(F)F:

CS(=[OH+])CSC(=O)COC(F)(F)F: O; 895.5
CS(=O)C[SH+]C(=O)COC(F)(F)F: S; 776.6

CS(=O)CSC(=O)C[Si](C)(C)C:

CS(=[OH+])CSC(=O)C[Si](C)(C)C: O; 925.1

CS(=O)CSC(=O)Cc1ccc(N)cc1:

CS(=[OH+])CSC(=O)Cc1ccc(N)cc1: O; 929.6
CS(=O)CSC(=O)Cc1ccc([NH3+])cc1: N; 921.4
CS(=O)C[SH+]C(=O)Cc1ccc(N)cc1: S; 840.0